Deprotonation enthalpies of CC(CCCl)C(N)=O (computed, isolated molecules, 298.15 K, ±0.5 kcal/mol):

{"ion_formed": "CC(CCCl)C([NH-])=O", "atom": "N", "deprotonation_enthalpy_kcal_per_mol": 355.2}
{"ion_formed": "C[C-](CCCl)C(N)=O", "atom": "C", "deprotonation_enthalpy_kcal_per_mol": 368.8}